Effects of one substituent (computed, gas phase, 298.15 K, from a machine-learned potential, ±0.6 kcal/mol)

Addition of bromine to the C=C bond with BrBr:

{"substituent": "ethyl", "molecule": "C=CC(CO)OC(=O)CCC", "product": "CCCC(=O)OC(CO)C(Br)CBr", "reaction_enthalpy_kcal_per_mol": -29.5}
{"substituent": "cyano", "molecule": "C=CC(CO)OC(=O)CC#N", "product": "N#CCC(=O)OC(CO)C(Br)CBr", "reaction_enthalpy_kcal_per_mol": -28.2}
{"substituent": "bromo", "molecule": "C=CC(CO)OC(=O)CBr", "product": "O=C(CBr)OC(CO)C(Br)CBr", "reaction_enthalpy_kcal_per_mol": -28.3}
{"substituent": "propynyl", "molecule": "C=CC(CO)OC(=O)CC#CC", "product": "CC#CCC(=O)OC(CO)C(Br)CBr", "reaction_enthalpy_kcal_per_mol": -28.2}
{"substituent": "H", "molecule": "C=CC(CO)OC(C)=O", "product": "CC(=O)OC(CO)C(Br)CBr", "reaction_enthalpy_kcal_per_mol": -27.3}
{"substituent": "dihydroxyboryl", "molecule": "C=CC(CO)OC(=O)CB(O)O", "product": "O=C(CB(O)O)OC(CO)C(Br)CBr", "reaction_enthalpy_kcal_per_mol": -26.8}

Bond dissociation enthalpy:

{"substituent": "carboxy", "molecule": "CN(C)CC(N)CC(=O)O", "product": "CN(C)C[C](N)CC(=O)O + [H]", "bond_dissociation_enthalpy_kcal_per_mol": 92.1}
{"substituent": "fluoro", "molecule": "CN(C)CC(N)CF", "product": "CN(C)C[C](N)CF + [H]", "bond_dissociation_enthalpy_kcal_per_mol": 88.5}
{"substituent": "cyano", "molecule": "CN(C)CC(N)CC#N", "product": "CN(C)C[C](N)CC#N + [H]", "bond_dissociation_enthalpy_kcal_per_mol": 90.6}
{"substituent": "chloro", "molecule": "CN(C)CC(N)CCl", "product": "CN(C)C[C](N)CCl + [H]", "bond_dissociation_enthalpy_kcal_per_mol": 86.6}
{"substituent": "hydroxy", "molecule": "CN(C)CC(N)CO", "product": "CN(C)C[C](N)CO + [H]", "bond_dissociation_enthalpy_kcal_per_mol": 91.5}
{"substituent": "carbamoyl", "molecule": "CN(C)CC(N)CC(N)=O", "product": "CN(C)C[C](N)CC(N)=O + [H]", "bond_dissociation_enthalpy_kcal_per_mol": 88.5}
{"substituent": "amino", "molecule": "CN(C)CC(N)CN", "product": "CN(C)C[C](N)CN + [H]", "bond_dissociation_enthalpy_kcal_per_mol": 90.1}
{"substituent": "bromo", "molecule": "CN(C)CC(N)CBr", "product": "CN(C)C[C](N)CBr + [H]", "bond_dissociation_enthalpy_kcal_per_mol": 82.4}
{"substituent": "benzyl", "molecule": "CN(C)CC(N)CCc1ccccc1", "product": "CN(C)C[C](N)CCc1ccccc1 + [H]", "bond_dissociation_enthalpy_kcal_per_mol": 89.3}
{"substituent": "dimethylamino", "molecule": "CN(C)CC(N)CN(C)C", "product": "CN(C)C[C](N)CN(C)C + [H]", "bond_dissociation_enthalpy_kcal_per_mol": 87.9}
{"substituent": "aminomethyl", "molecule": "CN(C)CC(N)CCN", "product": "CN(C)C[C](N)CCN + [H]", "bond_dissociation_enthalpy_kcal_per_mol": 88.5}
{"substituent": "acetamido", "molecule": "CC(=O)NCC(N)CN(C)C", "product": "CC(=O)NC[C](N)CN(C)C + [H]", "bond_dissociation_enthalpy_kcal_per_mol": 89.7}
{"substituent": "acetoxy", "molecule": "CC(=O)OCC(N)CN(C)C", "product": "CC(=O)OC[C](N)CN(C)C + [H]", "bond_dissociation_enthalpy_kcal_per_mol": 87.2}
{"substituent": "methoxy", "molecule": "COCC(N)CN(C)C", "product": "COC[C](N)CN(C)C + [H]", "bond_dissociation_enthalpy_kcal_per_mol": 89.9}
{"substituent": "trifluoromethyl", "molecule": "CN(C)CC(N)CC(F)(F)F", "product": "CN(C)C[C](N)CC(F)(F)F + [H]", "bond_dissociation_enthalpy_kcal_per_mol": 89.4}
{"substituent": "tert-butyl", "molecule": "CN(C)CC(N)CC(C)(C)C", "product": "CN(C)C[C](N)CC(C)(C)C + [H]", "bond_dissociation_enthalpy_kcal_per_mol": 87.1}
{"substituent": "mercapto", "molecule": "CN(C)CC(N)CS", "product": "CN(C)C[C](N)CS + [H]", "bond_dissociation_enthalpy_kcal_per_mol": 88.8}
{"substituent": "isopropyl", "molecule": "CC(C)CC(N)CN(C)C", "product": "CC(C)C[C](N)CN(C)C + [H]", "bond_dissociation_enthalpy_kcal_per_mol": 89.4}
{"substituent": "vinyl", "molecule": "C=CCC(N)CN(C)C", "product": "C=CC[C](N)CN(C)C + [H]", "bond_dissociation_enthalpy_kcal_per_mol": 90.0}
{"substituent": "H", "molecule": "CC(N)CN(C)C", "product": "C[C](N)CN(C)C + [H]", "bond_dissociation_enthalpy_kcal_per_mol": 89.8}

Proton affinity:

{"substituent": "cyclopropyl", "molecule": "O=S(=O)(NCC1CC1)c1cccc(C(F)(F)F)c1", "product": "O=S(=[OH+])(NCC1CC1)c1cccc(C(F)(F)F)c1", "proton_affinity_kcal_per_mol": 195.2}
{"substituent": "ethyl", "molecule": "CCCNS(=O)(=O)c1cccc(C(F)(F)F)c1", "product": "CCCNS(=O)(=[OH+])c1cccc(C(F)(F)F)c1", "proton_affinity_kcal_per_mol": 195.7}
{"substituent": "carboxy", "molecule": "O=C(O)CNS(=O)(=O)c1cccc(C(F)(F)F)c1", "product": "O=C(O)CNS(=O)(=[OH+])c1cccc(C(F)(F)F)c1", "proton_affinity_kcal_per_mol": 198.4}
{"substituent": "cyano", "molecule": "N#CCNS(=O)(=O)c1cccc(C(F)(F)F)c1", "product": "N#CCNS(=O)(=[OH+])c1cccc(C(F)(F)F)c1", "proton_affinity_kcal_per_mol": 184.6}
{"substituent": "H", "molecule": "CNS(=O)(=O)c1cccc(C(F)(F)F)c1", "product": "CNS(=O)(=[OH+])c1cccc(C(F)(F)F)c1", "proton_affinity_kcal_per_mol": 192.9}
{"substituent": "fluoro", "molecule": "O=S(=O)(NCF)c1cccc(C(F)(F)F)c1", "product": "O=S(=[OH+])(NCF)c1cccc(C(F)(F)F)c1", "proton_affinity_kcal_per_mol": 187.1}
{"substituent": "hydroxy", "molecule": "O=S(=O)(NCO)c1cccc(C(F)(F)F)c1", "product": "O=S(=[OH+])(NCO)c1cccc(C(F)(F)F)c1", "proton_affinity_kcal_per_mol": 193.1}
{"substituent": "bromo", "molecule": "O=S(=O)(NCBr)c1cccc(C(F)(F)F)c1", "product": "O=S(=[OH+])(NCBr)c1cccc(C(F)(F)F)c1", "proton_affinity_kcal_per_mol": 185.8}
{"substituent": "ethynyl", "molecule": "C#CCNS(=O)(=O)c1cccc(C(F)(F)F)c1", "product": "C#CCNS(=O)(=[OH+])c1cccc(C(F)(F)F)c1", "proton_affinity_kcal_per_mol": 190.9}
{"substituent": "mercapto", "molecule": "O=S(=O)(NCS)c1cccc(C(F)(F)F)c1", "product": "O=S(=[OH+])(NCS)c1cccc(C(F)(F)F)c1", "proton_affinity_kcal_per_mol": 191.2}
{"substituent": "formyl", "molecule": "O=CCNS(=O)(=O)c1cccc(C(F)(F)F)c1", "product": "O=CCNS(=O)(=[OH+])c1cccc(C(F)(F)F)c1", "proton_affinity_kcal_per_mol": 198.0}
{"substituent": "hydroxymethyl", "molecule": "O=S(=O)(NCCO)c1cccc(C(F)(F)F)c1", "product": "O=S(=[OH+])(NCCO)c1cccc(C(F)(F)F)c1", "proton_affinity_kcal_per_mol": 205.2}
{"substituent": "methyl", "molecule": "CCNS(=O)(=O)c1cccc(C(F)(F)F)c1", "product": "CCNS(=O)(=[OH+])c1cccc(C(F)(F)F)c1", "proton_affinity_kcal_per_mol": 194.3}
{"substituent": "methoxy", "molecule": "COCNS(=O)(=O)c1cccc(C(F)(F)F)c1", "product": "COCNS(=O)(=[OH+])c1cccc(C(F)(F)F)c1", "proton_affinity_kcal_per_mol": 198.1}
{"substituent": "nitro", "molecule": "O=[N+]([O-])CNS(=O)(=O)c1cccc(C(F)(F)F)c1", "product": "O=[N+]([O-])CNS(=O)(=[OH+])c1cccc(C(F)(F)F)c1", "proton_affinity_kcal_per_mol": 182.6}
{"substituent": "isopropyl", "molecule": "CC(C)CNS(=O)(=O)c1cccc(C(F)(F)F)c1", "product": "CC(C)CNS(=O)(=[OH+])c1cccc(C(F)(F)F)c1", "proton_affinity_kcal_per_mol": 195.6}
{"substituent": "chloro", "molecule": "O=S(=O)(NCCl)c1cccc(C(F)(F)F)c1", "product": "O=S(=[OH+])(NCCl)c1cccc(C(F)(F)F)c1", "proton_affinity_kcal_per_mol": 186.7}
{"substituent": "vinyl", "molecule": "C=CCNS(=O)(=O)c1cccc(C(F)(F)F)c1", "product": "C=CCNS(=O)(=[OH+])c1cccc(C(F)(F)F)c1", "proton_affinity_kcal_per_mol": 194.4}
{"substituent": "methylthio", "molecule": "CSCNS(=O)(=O)c1cccc(C(F)(F)F)c1", "product": "CSCNS(=O)(=[OH+])c1cccc(C(F)(F)F)c1", "proton_affinity_kcal_per_mol": 196.4}